Calculated isomers (gas phase, 298.15 K)

**C9H18OS (±0.02 eV)**

isomer                             enthalpy above the lowest of these (eV)
CC(C)(C)[C@@H]1CCC[C@@H](S)O1      0.000
C[C@@H](CCCO)C1(C)CSC1             0.752
C[S@@](=O)[C@@H]1CC[C@H]1C(C)(C)C  1.233

**C15H29NS (±0.012 eV)**

isomer                                                enthalpy above the lowest of these (eV)
C[C@@H]1SC[C@@H]2CCC[C@@H](CN)[C@H]2[C@@H]1C(C)(C)C   0.000
C[C@@H]1SC[C@@H]2CCC[C@@H](CN)[C@@H]2[C@@H]1C(C)(C)C  0.263
C[C@@H]1SC[C@@H]2CCC[C@H](CN)[C@@H]2[C@H]1C(C)(C)C    0.285
C[C@@H]1SC[C@@H]2CCC[C@H](CN)[C@@H]2[C@@H]1C(C)(C)C   0.486

**C6H8O2S (±0.008 eV)**

isomer            enthalpy above the lowest of these (eV)
O=CCC(=O)/C=C/CS  0.000
O=CCC(=O)/C=C\CS  0.080

**C6H5F2NO2 (±0.009 eV)**

isomer                  enthalpy above the lowest of these (eV)
N#CCC(=O)/C=C(\O)C(F)F  0.000
N#CCC(=O)/C=C(/O)C(F)F  0.336

**C7H10N4 (±0.02 eV)**

isomer                   enthalpy above the lowest of these (eV)
c1nnc2c(n1)NCCCC2        0.000
C#Cn1nnc([C@@H](C)N)c1C  2.204

**C15H16N2O (±0.03 eV)**

isomer                        enthalpy above the lowest of these (eV)
Nc1cccc(NC(=O)CCc2ccccc2)c1   0.000
NCCC(=O)Nc1cccc(-c2ccccc2)c1  0.091
NCC(=O)Nc1cccc(Cc2ccccc2)c1   0.203
NCc1cccc(NC(=O)Cc2ccccc2)c1   0.282

**C4H2N4O2 (±0.02 eV)**

isomer                       enthalpy above the lowest of these (eV)
N#Cc1ncnn1C(=O)O             0.000
N#Cc1nc([N+](=O)[O-])c[nH]1  2.874
C#CNC(=O)c1nnno1             3.626
O/N=C\C#Cc1nnno1             5.228
C#C/C(=N\O)c1nnon1           5.708

**C17H16N2O (±0.013 eV)**

isomer                                 enthalpy above the lowest of these (eV)
O=C(C/C=C/c1ccccc1)[C@@H]1Cc2cncnc2C1  0.000
O=C(C/C=C\c1ccccc1)[C@@H]1Cc2cncnc2C1  0.005